**Geometry, calculated (gas phase, Å, at the energy minimum)**

CSc1ccc(CO)nc1, C7H9NOS:

Rotational constants (GHz): 3.248, 0.581, 0.496

19
CSc1ccc(CO)nc1
C -0.1273 -0.8151 0.2488
H 2.7800 0.0436 1.4215
H 0.3854 2.7799 -0.8689
C 1.1794 1.0741 0.1812
H -0.2082 -1.8336 0.5987
H -3.3753 -3.1716 -0.4860
H -1.6134 -3.1637 -0.6615
H 2.2692 2.6451 1.1276
H 3.0277 2.0044 -0.3288
N 1.0074 -0.1802 0.5753
H -1.7192 1.6079 -1.4771
C -2.4629 -2.6390 -0.2307
S -2.6469 -1.0013 -0.9436
C 2.4834 1.7235 0.5786
C -1.1430 -0.2203 -0.4891
C -0.9531 1.1061 -0.9011
O 3.2730 0.8749 1.3674
C 0.2143 1.7564 -0.5640
H -2.3706 -2.5909 0.8517

c1cc2nonc2cn1, C5H3N3O:

Rotational constants (GHz): 4.127, 1.709, 1.208

12
c1cc2nonc2cn1
H 0.5728 0.0342 2.5660
N 2.2871 -0.0417 0.2881
O 2.5009 -0.0698 -1.0541
N 1.3419 -0.0591 -1.7835
C 0.1456 0.0257 1.5721
H -2.7933 0.0613 0.1844
H -1.5287 -0.0073 -1.9477
C 0.9770 -0.0129 0.4105
C 0.3870 -0.0239 -0.8772
C -1.7136 0.0395 0.1836
C -1.0289 0.0023 -0.9923
N -1.1479 0.0516 1.4499

NC(=O)c1sc2cccc(Br)c2c1OC(F)(F)F, C10H5BrF3NO2S:

Rotational constants (GHz): 0.407, 0.296, 0.189

23
NC(=O)c1sc2cccc(Br)c2c1OC(F)(F)F
H -1.3841 -3.3077 -1.6829
S 1.1170 -1.8187 -1.0598
C -0.7828 -0.4177 0.0731
O 3.7828 -0.6681 -0.8702
O 0.5648 1.4580 0.9944
F -0.5868 2.5626 -0.5734
F 1.5415 2.7614 -0.5282
H -3.6976 -2.7564 -0.9779
C 3.0099 -0.0980 -0.1224
C 1.5510 -0.3872 -0.2064
H -4.1326 -0.7823 0.4415
C -0.5545 -1.5792 -0.6954
F 0.3622 3.6040 1.0599
C -3.1277 -0.9942 0.1085
C -2.1014 -0.1572 0.4934
C 0.4633 2.5837 0.2329
C -2.8738 -2.1198 -0.6898
Br -2.5257 1.2696 1.6536
H 2.7318 1.2615 1.3998
C -1.5906 -2.4299 -1.0880
H 4.3712 1.0021 0.8866
N 3.3995 0.7545 0.8506
C 0.4623 0.2591 0.3000